## Enthalpies of isomers, calculated (gas phase, 298.15 K, ±0.9 kJ/mol)

### C8H10F3NO2

| isomer | ΔH relative to the lowest isomer listed (kJ/mol) |
| --- | --- |
| CC(=O)NC/C=C/C(=O)CC(F)(F)F | 0 |
| CC(=O)NC/C=C\C(=O)CC(F)(F)F | 2 |

### C12H16O

| isomer | ΔH relative to the lowest isomer listed (kJ/mol) |
| --- | --- |
| CC(=O)C[C@H]1C=C[C@H](C2CC2)C=C1 | 0 |
| CC(=O)C[C@H]1C=C[C@@H](C2CC2)C=C1 | 0 |

### C18H26N2O2

| isomer | ΔH relative to the lowest isomer listed (kJ/mol) |
| --- | --- |
| CC(C)c1ccc([C@@H](C)[C@@H]2CC[C@@H](/C=N/O)C2)cc1C(N)=O | 5 |
| CC(C)c1ccc([C@@H](C)[C@H]2CC[C@@H](/C=N/O)C2)cc1C(N)=O | 0 |
| CC(C)c1ccc([C@@H](C)[C@@H]2CC[C@H](/C=N/O)C2)cc1C(N)=O | 4 |
| CC(C)c1ccc([C@@H](C)[C@@H]2CC[C@@H](/C=N\O)C2)cc1C(N)=O | 1 |

### C8H13ClS

| isomer | ΔH relative to the lowest isomer listed (kJ/mol) |
| --- | --- |
| C=C[C@@H](CC)S/C=C/CCl | 1 |
| C=C[C@@H](CC)S/C=C\CCl | 0 |

### C6H13NO

| isomer | ΔH relative to the lowest isomer listed (kJ/mol) |
| --- | --- |
| CCC/C=N\COC | 12 |
| CCC/C=N/COC | 0 |

### C5H9F2NO2S

| isomer | ΔH relative to the lowest isomer listed (kJ/mol) |
| --- | --- |
| C/N=C(/CC(F)F)S(C)(=O)=O | 18 |
| C/N=C(\CC(F)F)S(C)(=O)=O | 0 |